Bonds broken and formed (computed, gas phase, 298.15 K, bond dissociation enthalpies in kJ/mol, machine-learned potential, ±2 kJ/mol)

CN(C)c1cocc1Cc1ccccc1 + S → SCc1ccccc1 + CN(C)c1ccoc1: ΔH 25 kJ/mol
  broken: C-C in CN(C)c1cocc1Cc1ccccc1 406, S-H in S 380
  formed: C-S in SCc1ccccc1 261, C-H in CN(C)c1ccoc1 500

N#CCC[SiH2]C(F)F + CCl → C[SiH2]C(F)F + N#CCCCl: ΔH -15 kJ/mol
  broken: Si-C in N#CCC[SiH2]C(F)F 371, C-Cl in CCl 350
  formed: Si-C in C[SiH2]C(F)F 384, C-Cl in N#CCCCl 352

NCN1CC(Br)CC1=O + [H][H] → N + CN1CC(Br)CC1=O: ΔH -64 kJ/mol
  broken: N-C in NCN1CC(Br)CC1=O 341, H-H in [H][H] 435
  formed: N-H in N 449, C-H in CN1CC(Br)CC1=O 391

CC(=O)Nc1cnn[nH]1 + CCl → CC(=O)Nc1[nH]nnc1C + Cl: ΔH -48 kJ/mol
  broken: C-H in CC(=O)Nc1cnn[nH]1 501, C-Cl in CCl 350
  formed: C-C in CC(=O)Nc1[nH]nnc1C 468, H-Cl in Cl 431

NC(=O)c1cc(CO)on1 + F → OCc1cc(F)no1 + NC=O: ΔH 89 kJ/mol
  broken: C-C in NC(=O)c1cc(CO)on1 444, F-H in F 570
  formed: C-F in OCc1cc(F)no1 532, C-H in NC=O 393